Computed geometry and vibrations (isolated molecules, Å, at the energy minimum)

**O=C[C@@H]1CC[C@H](CC(=O)O)CC1, C9H14O3**

26
C9H14O3
C -0.5204 0.5660 -0.2512
C 0.8671 0.7998 -0.8429
H -1.2174 0.3376 -1.0638
O 3.2893 -0.7994 0.5183
H 0.7727 -0.6413 -2.4347
O -2.8123 2.7595 1.6646
H 1.6130 -2.5655 -1.2532
O -3.2787 0.9662 0.4108
H -1.4827 -0.8067 1.1104
C -2.4745 1.7637 0.8181
H 0.1811 -0.4062 1.5280
H 2.3701 -2.4709 1.1404
H -0.4408 2.0183 1.3595
H 0.0253 -2.7359 0.6604
H 0.8347 1.6382 -1.5420
H 2.4107 -0.2631 -1.9107
H 1.5595 1.0775 -0.0442
C 2.4255 -1.6359 0.4143
C 1.3948 -0.4405 -1.5589
H -0.8904 2.6965 -0.1842
C -1.0167 1.8176 0.4540
C -0.4909 -0.6346 0.6921
C 1.3699 -1.6735 -0.6628
H -0.7197 -2.1489 -0.8145
H -3.7610 2.6701 1.8204
C -0.0083 -1.8885 -0.0281

Harmonic vibrations (cm^-1): 38, 52, 86, 98, 136, 193, 233, 296, 304, 316, 373, 425, 441, 520, 531, 585, 640, 663, 704, 774, 799, 827, 885, 910, 934, 942, 956, 993, 1002, 1067, 1094, 1112, 1129, 1130, 1160, 1191, 1198, 1225, 1269, 1292, 1305, 1322, 1338, 1351, 1372, 1379, 1391, 1394, 1412, 1423, 1433, 1464, 1482, 1492, 1497, 1507, 1778, 1814, 2897, 3001, 3003, 3026, 3033, 3034, 3038, 3040, 3077, 3078, 3086, 3091, 3098, 3770
Zero-point energy: 6.072 eV
Entropy at 298.15 K (vibrations below 60 cm^-1 counted as 60): 449.1 J/(mol K)
Rotational constants (GHz): 2.071, 0.456, 0.438

**O=C[C@@H]1CC[C@@H](CC(=O)O)CC1, C9H14O3**

26
C9H14O3
O -3.0631 1.0112 3.0059
H -0.7460 0.1699 2.5683
O -3.1231 1.2590 0.7830
C -2.6044 0.7804 1.7574
C 0.3112 -1.3714 0.4378
C 0.0104 1.0930 0.1053
O 2.5331 -1.1457 -3.2632
C -0.6935 -0.2217 0.4351
H 1.2661 1.9495 -1.4317
C 0.7538 1.0084 -1.2221
C 2.4894 -0.1925 -2.5239
H 0.3670 -1.7064 -1.6909
C -1.4192 -0.1449 1.7684
H -1.7974 -1.1280 2.0614
H 3.0036 0.7490 -2.7978
H 2.5087 0.0707 -0.4470
H -0.7159 1.9051 0.0735
H 0.0327 0.8481 -2.0290
H 1.7941 -2.2758 -0.8584
H -1.4368 -0.4114 -0.3451
H -3.8342 1.5842 2.9081
H 0.7245 1.3203 0.9051
C 1.7534 -0.1528 -1.2130
H 1.0248 -1.2183 1.2551
H -0.2034 -2.3128 0.6418
C 1.0640 -1.4671 -0.8842

Harmonic vibrations (cm^-1): 36, 48, 84, 101, 134, 198, 234, 256, 292, 312, 380, 433, 439, 460, 527, 581, 642, 663, 703, 781, 802, 840, 890, 900, 919, 949, 971, 1005, 1036, 1066, 1079, 1117, 1134, 1134, 1168, 1185, 1228, 1249, 1272, 1285, 1301, 1316, 1337, 1341, 1351, 1375, 1388, 1406, 1408, 1426, 1433, 1463, 1487, 1491, 1497, 1506, 1778, 1816, 2904, 2986, 3005, 3007, 3025, 3034, 3040, 3042, 3067, 3075, 3085, 3093, 3096, 3768
Zero-point energy: 6.068 eV
Entropy at 298.15 K (vibrations below 60 cm^-1 counted as 60): 450.9 J/(mol K)
Rotational constants (GHz): 2.746, 0.390, 0.366